Conformers (calculated, isolated molecules, atoms numbered as in the SMILES, hydrogens last, ±0.4 kJ/mol)

CC[C@@H](NCN)C(=O)O

{"conformer": "1", "shape": "C1-C2-C3-N4 179°; C2-C3-N4-C5 -164°; C3-N4-C5-N6 -50°; N4-C5-N6-H19 168°; C2-C3-C7-O8 -80°", "energy_above_the_lowest_kj_per_mol": 0.00}
{"conformer": "2", "shape": "C1-C2-C3-N4 176°; C2-C3-N4-C5 -158°; C3-N4-C5-N6 178°; N4-C5-N6-H19 -168°; C2-C3-C7-O8 85°; hydrogen bond O9-H···N4 1.94 Å", "energy_above_the_lowest_kj_per_mol": 2.07}
{"conformer": "3", "shape": "C1-C2-C3-N4 65°; C2-C3-N4-C5 -171°; C3-N4-C5-N6 -180°; N4-C5-N6-H19 172°; C2-C3-C7-O8 -99°", "energy_above_the_lowest_kj_per_mol": 2.98}
{"conformer": "4", "shape": "C1-C2-C3-N4 -58°; C2-C3-N4-C5 -141°; C3-N4-C5-N6 -68°; N4-C5-N6-H19 -96°; C2-C3-C7-O8 12°; hydrogen bond O9-H···N6 1.75 Å", "energy_above_the_lowest_kj_per_mol": 3.06}
{"conformer": "5", "shape": "C1-C2-C3-N4 177°; C2-C3-N4-C5 -179°; C3-N4-C5-N6 176°; N4-C5-N6-H19 69°; C2-C3-C7-O8 106°", "energy_above_the_lowest_kj_per_mol": 4.79}

CO[C@@]1([N+](=O)[O-])CC[C@@H](SC[C@@H]2Cc3[nH]nc(C(C)C)c3C2)C1

{"conformer": "1", "shape": "C1-O2-C3-N4 -69°; O2-C3-N4-O5 164°; C8-C9-S10-C11 -106°; C9-S10-C11-C12 -77°; S10-C11-C12-C13 80°", "energy_above_the_lowest_kj_per_mol": 0.00}
{"conformer": "2", "shape": "C1-O2-C3-N4 70°; O2-C3-N4-O5 15°; C8-C9-S10-C11 -65°; C9-S10-C11-C12 -64°; S10-C11-C12-C13 -58°", "energy_above_the_lowest_kj_per_mol": 4.51}
{"conformer": "3", "shape": "C1-O2-C3-N4 67°; O2-C3-N4-O5 -149°; C8-C9-S10-C11 -71°; C9-S10-C11-C12 -70°; S10-C11-C12-C13 -63°", "energy_above_the_lowest_kj_per_mol": 5.82}
{"conformer": "4", "shape": "C1-O2-C3-N4 70°; O2-C3-N4-O5 -165°; C8-C9-S10-C11 -164°; C9-S10-C11-C12 -83°; S10-C11-C12-C13 -58°", "energy_above_the_lowest_kj_per_mol": 8.02}
{"conformer": "5", "shape": "C1-O2-C3-N4 -67°; O2-C3-N4-O5 152°; C8-C9-S10-C11 -174°; C9-S10-C11-C12 171°; S10-C11-C12-C13 -63°", "energy_above_the_lowest_kj_per_mol": 9.54}

CO[C@@]1([N+](=O)[O-])CC[C@@H](SC[C@H]2Cc3[nH]nc(C(C)C)c3C2)C1

{"conformer": "1", "shape": "C1-O2-C3-N4 70°; O2-C3-N4-O5 15°; C8-C9-S10-C11 -68°; C9-S10-C11-C12 -171°; S10-C11-C12-C13 68°", "energy_above_the_lowest_kj_per_mol": 0.00}
{"conformer": "2", "shape": "C1-O2-C3-N4 -73°; O2-C3-N4-O5 171°; C8-C9-S10-C11 -71°; C9-S10-C11-C12 -170°; S10-C11-C12-C13 63°", "energy_above_the_lowest_kj_per_mol": 0.91}
{"conformer": "3", "shape": "C1-O2-C3-N4 -74°; O2-C3-N4-O5 -2°; C8-C9-S10-C11 176°; C9-S10-C11-C12 62°; S10-C11-C12-C13 63°", "energy_above_the_lowest_kj_per_mol": 2.26}
{"conformer": "4", "shape": "C1-O2-C3-N4 67°; O2-C3-N4-O5 -149°; C8-C9-S10-C11 175°; C9-S10-C11-C12 81°; S10-C11-C12-C13 169°", "energy_above_the_lowest_kj_per_mol": 3.68}
{"conformer": "5", "shape": "C1-O2-C3-N4 -68°; O2-C3-N4-O5 -29°; C8-C9-S10-C11 -174°; C9-S10-C11-C12 177°; S10-C11-C12-C13 175°", "energy_above_the_lowest_kj_per_mol": 3.71}

CO[C@@]1([N+](=O)[O-])CC[C@H](SC[C@@H]2Cc3[nH]nc(C(C)C)c3C2)C1

{"conformer": "1", "shape": "C1-O2-C3-N4 77°; O2-C3-N4-O5 2°; C8-C9-S10-C11 64°; C9-S10-C11-C12 76°; S10-C11-C12-C13 42°", "energy_above_the_lowest_kj_per_mol": 0.00}
{"conformer": "2", "shape": "C1-O2-C3-N4 -70°; O2-C3-N4-O5 167°; C8-C9-S10-C11 59°; C9-S10-C11-C12 61°; S10-C11-C12-C13 179°", "energy_above_the_lowest_kj_per_mol": 7.54}
{"conformer": "3", "shape": "C1-O2-C3-N4 -70°; O2-C3-N4-O5 167°; C8-C9-S10-C11 70°; C9-S10-C11-C12 -180°; S10-C11-C12-C13 -61°", "energy_above_the_lowest_kj_per_mol": 8.18}
{"conformer": "4", "shape": "C1-O2-C3-N4 67°; O2-C3-N4-O5 24°; C8-C9-S10-C11 -65°; C9-S10-C11-C12 170°; S10-C11-C12-C13 -64°", "energy_above_the_lowest_kj_per_mol": 9.14}
{"conformer": "5", "shape": "C1-O2-C3-N4 -71°; O2-C3-N4-O5 171°; C8-C9-S10-C11 -55°; C9-S10-C11-C12 -175°; S10-C11-C12-C13 -63°", "energy_above_the_lowest_kj_per_mol": 10.66}

CO[C@@]1([N+](=O)[O-])CC[C@H](SC[C@H]2Cc3[nH]nc(C(C)C)c3C2)C1

{"conformer": "1", "shape": "C1-O2-C3-N4 -70°; O2-C3-N4-O5 166°; C8-C9-S10-C11 153°; C9-S10-C11-C12 66°; S10-C11-C12-C13 55°", "energy_above_the_lowest_kj_per_mol": 0.00}
{"conformer": "2", "shape": "C1-O2-C3-N4 -71°; O2-C3-N4-O5 -13°; C8-C9-S10-C11 -56°; C9-S10-C11-C12 -176°; S10-C11-C12-C13 63°", "energy_above_the_lowest_kj_per_mol": 3.23}
{"conformer": "3", "shape": "C1-O2-C3-N4 75°; O2-C3-N4-O5 -180°; C8-C9-S10-C11 59°; C9-S10-C11-C12 62°; S10-C11-C12-C13 58°", "energy_above_the_lowest_kj_per_mol": 3.51}
{"conformer": "4", "shape": "C1-O2-C3-N4 76°; O2-C3-N4-O5 -180°; C8-C9-S10-C11 -177°; C9-S10-C11-C12 -59°; S10-C11-C12-C13 -180°", "energy_above_the_lowest_kj_per_mol": 3.86}
{"conformer": "5", "shape": "C1-O2-C3-N4 -72°; O2-C3-N4-O5 -11°; C8-C9-S10-C11 -55°; C9-S10-C11-C12 -175°; S10-C11-C12-C13 64°", "energy_above_the_lowest_kj_per_mol": 4.19}

CC(C)(C)CC(=O)C[C@@H](O)F

{"conformer": "1", "shape": "C1-C2-C5-C6 63°; C2-C5-C6-O7 -85°; C5-C6-C8-C9 -153°; C6-C8-C9-O10 -55°; C8-C9-O10-H26 45°; hydrogen bond O10-H···O7 1.89 Å", "energy_above_the_lowest_kj_per_mol": 0.00}
{"conformer": "2", "shape": "C1-C2-C5-C6 58°; C2-C5-C6-O7 9°; C5-C6-C8-C9 -143°; C6-C8-C9-O10 -58°; C8-C9-O10-H26 43°; hydrogen bond O10-H···O7 1.90 Å", "energy_above_the_lowest_kj_per_mol": 1.52}
{"conformer": "3", "shape": "C1-C2-C5-C6 -62°; C2-C5-C6-O7 1°; C5-C6-C8-C9 113°; C6-C8-C9-O10 180°; C8-C9-O10-H26 -172°", "energy_above_the_lowest_kj_per_mol": 11.50}
{"conformer": "4", "shape": "C1-C2-C5-C6 -58°; C2-C5-C6-O7 -10°; C5-C6-C8-C9 162°; C6-C8-C9-O10 63°; C8-C9-O10-H26 -58°; hydrogen bond O10-H···O7 2.01 Å", "energy_above_the_lowest_kj_per_mol": 14.55}